Computed enthalpies of isomers (isolated molecules, 298.15 K)

C8H9ClOS (±0.9 kJ/mol)

isomer: ΔH relative to the lowest isomer listed (kJ/mol)
C[S@@](=O)[C@H](Cl)c1ccccc1: 0
C[S@@](=O)[C@@H](Cl)c1ccccc1: 4

C7H14N2O3 (±2 kJ/mol)

CO/C(CCC(=O)O)=N/CCN: 0
CN(C)CC(=O)O/N=C\CCO: 218